**Acidities of CC(C)(C)c1cc(S(C)(=O)=O)ccn1 (computed, gas phase, 298.15 K, from a machine-learned potential, ±0.03 eV)**

ion formed: atom | deprotonation enthalpy (eV)
[CH2-]S(=O)(=O)c1ccnc(C(C)(C)C)c1: C | 15.488